# Bond strengths of NN1CC(CO)CC1=O, computed (gas phase, 298.15 K, machine-learned potential, ±0.02 eV)

bond: radicals formed; bond dissociation enthalpy (eV)
- N-N: amino radical, [NH2] + O=C1CC(CO)C[N]1; 3.286
- N-H: [NH]N1CC(CO)CC1=O + hydrogen atom, [H]; 3.563
- C-C: NN1C[CH]CC1=O + [CH2]O; 3.703
- C-H: NN1[CH]C(CO)CC1=O + hydrogen atom, [H]; 4.059
- C-O: [CH2]C1CC(=O)N(N)C1 + hydroxyl radical, [OH]; 4.099
- C-H: NN1CC([CH]O)CC1=O + hydrogen atom, [H]; 4.127
- C-H: NN1CC(CO)[CH]C1=O + hydrogen atom, [H]; 4.158
- C-H: NN1C[C](CO)CC1=O + hydrogen atom, [H]; 4.249
- O-H: NN1CC(C[O])CC1=O + hydrogen atom, [H]; 4.557